## Geometry and vibrations (computed, isolated molecules, Å, at the energy minimum)

### CC(=O)c1cscc1C(C)C, C9H12OS

23
CC(=O)c1cscc1C(C)C C9H12OS
H 1.10 -1.45 -0.12
C -1.97 -0.44 0.59
H 0.34 3.21 -1.88
H 0.75 -3.16 1.58
C 0.77 1.16 -1.38
H 0.66 -0.22 2.63
O 1.82 0.59 -1.15
H -2.39 -1.17 1.26
C -0.50 0.76 -0.73
H 1.73 2.49 -2.73
H -0.66 -2.33 2.21
H 2.10 -1.09 2.11
H 1.69 0.45 1.36
C 0.45 -1.21 0.72
C 1.28 -0.47 1.76
C -0.08 -2.52 1.31
H -0.71 -3.05 0.60
C -0.66 -0.33 0.20
C 0.72 2.31 -2.36
S -2.98 0.73 -0.14
C -1.68 1.41 -0.99
H 0.06 2.07 -3.20
H -1.85 2.25 -1.64

Frequencies (harmonic, cm-1): 40, 102, 137, 154, 162, 168, 222, 250, 285, 306, 346, 394, 421, 478, 513, 548, 593, 630, 700, 730, 757, 819, 885, 904, 908, 935, 954, 977, 1041, 1046, 1106, 1135, 1159, 1197, 1219, 1261, 1336, 1353, 1391, 1399, 1418, 1428, 1473, 1480, 1489, 1493, 1499, 1513, 1518, 1563, 1732, 3030, 3032, 3047, 3075, 3101, 3109, 3117, 3120, 3138, 3165, 3252, 3254
Zero-point energy: 5.146 eV
Entropy at 298.15 K (vibrations below 60 cm^-1 counted as 60): 439.9 J/(mol K)
Rotational constants (GHz): 1.044, 0.979, 0.545

### C#C[C@H]1CCC[C@H]1O, C7H10O

18
C#C[C@H]1CCC[C@H]1O C7H10O
H -0.52 1.25 -2.25
C 0.35 -1.25 -0.20
H -1.85 0.83 0.91
C 0.26 -0.73 -1.65
O -1.62 0.88 -0.02
C 0.19 0.80 -1.55
H -0.73 -0.31 4.15
C -0.36 -0.22 3.16
H 1.60 0.29 0.67
H 0.04 2.09 0.22
H 1.15 -1.97 -0.05
H -0.63 -1.13 -2.13
H 1.17 1.25 -1.73
C 0.55 0.01 0.67
H 1.12 -1.04 -2.24
H -0.58 -1.73 0.10
C 0.09 -0.13 2.04
C -0.22 1.09 -0.11

Frequencies (harmonic, cm-1): 44, 122, 140, 215, 350, 378, 399, 498, 520, 640, 650, 660, 710, 785, 866, 880, 908, 962, 999, 1027, 1055, 1072, 1125, 1200, 1216, 1223, 1281, 1293, 1306, 1330, 1341, 1359, 1380, 1426, 1486, 1496, 1519, 2167, 3036, 3045, 3062, 3073, 3082, 3110, 3125, 3137, 3461, 3794
Zero-point energy: 4.212 eV
Entropy at 298.15 K (vibrations below 60 cm^-1 counted as 60): 367.2 J/(mol K)
Rotational constants (GHz): 3.731, 1.662, 1.363

### C#C[C@H]1CCC[C@@H]1O, C7H10O

18
C#C[C@H]1CCC[C@@H]1O C7H10O
H 1.35 1.37 -1.33
H -1.54 -1.74 -1.19
H -0.48 1.48 0.32
C 0.93 0.44 -0.94
H 1.76 -0.25 -0.80
H 0.29 -0.96 -2.49
C 1.74 0.90 2.55
H -2.13 -0.10 -0.97
C -0.66 -0.64 0.46
C 0.20 0.63 0.39
O -1.68 -0.59 1.43
H -0.55 0.58 -2.54
C -0.14 -0.18 -1.87
H 0.01 -1.49 0.65
H -1.27 -0.52 2.29
C -1.24 -0.73 -0.94
H 2.35 1.00 3.41
C 1.06 0.80 1.56

Frequencies (harmonic, cm-1): 60, 111, 131, 225, 321, 367, 426, 470, 529, 557, 619, 645, 650, 772, 822, 923, 953, 963, 1024, 1030, 1100, 1103, 1137, 1190, 1202, 1262, 1275, 1282, 1314, 1326, 1334, 1348, 1404, 1435, 1497, 1504, 1525, 2169, 2997, 3038, 3062, 3064, 3074, 3105, 3121, 3131, 3463, 3817
Zero-point energy: 4.208 eV
Entropy at 298.15 K (vibrations below 60 cm^-1 counted as 60): 370.7 J/(mol K)
Rotational constants (GHz): 3.129, 1.769, 1.200

### Cc1ccc(CN(C)C=O)cc1, C10H13NO

25
Cc1ccc(CN(C)C=O)cc1 C10H13NO
C -3.75 1.02 0.85
H -3.91 2.10 0.89
H 1.27 -1.90 0.95
H -1.41 2.35 1.24
H 1.96 0.61 -1.76
C 3.38 0.29 0.23
C -0.03 1.18 0.11
N 2.46 -0.61 -0.19
C -1.28 1.48 0.60
H -3.86 0.63 1.86
H 4.00 -0.11 1.05
C -0.94 -0.71 -1.04
H -0.82 -1.58 -1.69
H -3.05 -1.02 -0.81
C -2.39 0.70 0.29
H 0.82 1.80 0.35
C -2.21 -0.40 -0.55
C 1.53 -0.25 -1.25
H 3.01 -1.98 1.27
C 0.16 0.07 -0.72
H -4.54 0.59 0.23
C 2.26 -1.87 0.49
H 1.47 -1.08 -1.96
O 3.53 1.41 -0.22
H 2.35 -2.70 -0.21

Frequencies (harmonic, cm-1): 19, 24, 46, 70, 140, 173, 211, 254, 313, 323, 347, 397, 413, 420, 480, 575, 650, 662, 720, 763, 821, 853, 860, 896, 963, 980, 994, 1016, 1027, 1042, 1065, 1098, 1130, 1160, 1203, 1208, 1233, 1246, 1304, 1331, 1349, 1385, 1417, 1418, 1444, 1457, 1476, 1482, 1490, 1497, 1502, 1541, 1556, 1626, 1666, 1743, 2985, 3027, 3039, 3046, 3089, 3106, 3123, 3128, 3133, 3164, 3169, 3182, 3186
Zero-point energy: 5.756 eV
Entropy at 298.15 K (vibrations below 60 cm^-1 counted as 60): 458.1 J/(mol K)
Rotational constants (GHz): 2.078, 0.503, 0.453